## Conformers (computed, isolated molecules, atoms numbered as in the SMILES, hydrogens last, ±0.004 eV)

### Nc1ncc(C#C[C@]2(OC(F)(F)F)OCS[C@H](CCO)[C@@H]2O)s1

| conformer | shape | ΔE (eV) |
| --- | --- | --- |
| 1 | H24-N1-C2-N3 18°; C7-C8-O9-C10 -39°; C8-O9-C10-F11 -160°; S16-C17-C18-C19 169°; C17-C18-C19-O20 85°; C7 on C8 axial; O9 on C8 equatorial; C18 on C17 axial; O22 on C21 equatorial; hydrogen bond O20-H···O22 1.88 Å | 0.000 |
| 2 | H24-N1-C2-N3 -153°; C7-C8-O9-C10 27°; C8-O9-C10-F11 167°; S16-C17-C18-C19 -64°; C17-C18-C19-O20 -79°; C7 on C8 equatorial; O9 on C8 axial; C18 on C17 equatorial; O22 on C21 axial; hydrogen bond O20-H···O22 1.89 Å | 0.004 |
| 3 | H24-N1-C2-N3 154°; C7-C8-O9-C10 -41°; C8-O9-C10-F11 -160°; S16-C17-C18-C19 -56°; C17-C18-C19-O20 176°; C7 on C8 equatorial; O9 on C8 axial; C18 on C17 equatorial; O22 on C21 axial | 0.166 |
| 4 | H24-N1-C2-N3 17°; C7-C8-O9-C10 21°; C8-O9-C10-F11 -72°; S16-C17-C18-C19 -68°; C17-C18-C19-O20 60°; C7 on C8 equatorial; O9 on C8 axial; C18 on C17 equatorial; O22 on C21 axial | 0.175 |
| 5 | H24-N1-C2-N3 -18°; C7-C8-O9-C10 -79°; C8-O9-C10-F11 159°; S16-C17-C18-C19 -60°; C17-C18-C19-O20 -74°; hydrogen bond O22-H···O20 1.78 Å | 0.220 |

### Nc1ncc(C#C[C@]2(OC(F)(F)F)OCS[C@@H](CCO)[C@@H]2O)s1

| conformer | shape | ΔE (eV) |
| --- | --- | --- |
| 1 | H24-N1-C2-N3 17°; C7-C8-O9-C10 -41°; C8-O9-C10-F11 -160°; S16-C17-C18-C19 -63°; C17-C18-C19-O20 -59°; C7 on C8 axial; O9 on C8 equatorial; C18 on C17 equatorial; O22 on C21 equatorial | 0.000 |
| 2 | H24-N1-C2-N3 152°; C7-C8-O9-C10 -41°; C8-O9-C10-F11 83°; S16-C17-C18-C19 -72°; C17-C18-C19-O20 -60°; C7 on C8 equatorial; O9 on C8 axial; C18 on C17 axial; O22 on C21 axial | 0.017 |
| 3 | H24-N1-C2-N3 17°; C7-C8-O9-C10 -37°; C8-O9-C10-F11 80°; S16-C17-C18-C19 -176°; C17-C18-C19-O20 42°; C7 on C8 axial; O9 on C8 equatorial; C18 on C17 equatorial; O22 on C21 equatorial; hydrogen bond O22-H···O20 2.11 Å | 0.040 |
| 4 | H24-N1-C2-N3 -17°; C7-C8-O9-C10 -73°; C8-O9-C10-F11 158°; S16-C17-C18-C19 -152°; C17-C18-C19-O20 179°; C7 on C8 axial; O9 on C8 equatorial; C18 on C17 equatorial; O22 on C21 equatorial | 0.065 |
| 5 | H24-N1-C2-N3 154°; C7-C8-O9-C10 -152°; C8-O9-C10-F11 -166°; S16-C17-C18-C19 70°; C17-C18-C19-O20 -70°; C7 on C8 axial; O9 on C8 equatorial; C18 on C17 equatorial; O22 on C21 equatorial | 0.094 |

### Nc1ncc(C(=O)[C@H]2CCCN[C@@H]2C(F)(F)F)o1

| conformer | shape | ΔE (eV) |
| --- | --- | --- |
| 1 | H19-N1-C2-N3 19°; C4-C5-C6-O7 -178°; C5-C6-C8-C9 110°; N12-C13-C14-F15 -58°; C6 on C8 equatorial; C14 on C13 equatorial | 0.000 |
| 2 | H19-N1-C2-N3 -19°; C4-C5-C6-O7 2°; C5-C6-C8-C9 114°; N12-C13-C14-F15 -176°; C6 on C8 equatorial; C14 on C13 equatorial | 0.018 |
| 3 | H19-N1-C2-N3 -157°; C4-C5-C6-O7 3°; C5-C6-C8-C9 73°; N12-C13-C14-F15 56°; C6 on C8 axial; C14 on C13 axial | 0.023 |
| 4 | H19-N1-C2-N3 19°; C4-C5-C6-O7 -174°; C5-C6-C8-C9 78°; N12-C13-C14-F15 -65°; C6 on C8 axial; C14 on C13 axial | 0.028 |
| 5 | H19-N1-C2-N3 19°; C4-C5-C6-O7 171°; C5-C6-C8-C9 165°; N12-C13-C14-F15 49°; C6 on C8 axial; C14 on C13 axial | 0.061 |

### Nc1ncc(/C=N\O)[nH]1

| conformer | shape | ΔE (eV) |
| --- | --- | --- |
| 1 | H10-N1-C2-N3 12°; C4-C5-C6-N7 -180°; C6-N7-O8-H14 -180°; hydrogen bond N9-H···O8 2.10 Å | 0.000 |
| 2 | H10-N1-C2-N3 8°; C4-C5-C6-N7 1°; C6-N7-O8-H14 180° | 0.171 |

### Nc1ncc(/C=N/O)nn1

| conformer | shape | ΔE (eV) |
| --- | --- | --- |
| 1 | H11-N1-C2-N3 15°; C4-C5-C6-N7 0°; C6-N7-O8-H15 180° | 0.000 |
| 2 | H11-N1-C2-N3 -168°; C4-C5-C6-N7 -180°; C6-N7-O8-H15 180° | 0.188 |

### Nc1ncc(/C=N\O)nn1

| conformer | shape | ΔE (eV) |
| --- | --- | --- |
| 1 | H11-N1-C2-N3 14°; C4-C5-C6-N7 0°; C6-N7-O8-H15 180° | 0.000 |
| 2 | H11-N1-C2-N3 11°; C4-C5-C6-N7 180°; C6-N7-O8-H15 0°; hydrogen bond O8-H···N9 1.78 Å | 0.050 |
| 3 | H11-N1-C2-N3 168°; C4-C5-C6-N7 -175°; C6-N7-O8-H15 179° | 0.242 |